**Computed acidities (gas phase, 298.15 K, from a machine-learned potential, ±2 kJ/mol)**

COC(O)C(=O)OCC=O:

| ion formed | atom | deprotonation enthalpy (kJ/mol) |
| --- | --- | --- |
| COC(O)C(=O)O[CH-]C=O | C | 1470 |
| COC([O-])C(=O)OCC=O | O | 1475 |
| CO[C-](O)C(=O)OCC=O | C | 1528 |

C1CCC2CNCCCC2C1:

| ion formed | atom | deprotonation enthalpy (kJ/mol) |
| --- | --- | --- |
| C1CCC2C[N-]CCCC2C1 | N | 1621 |

FC1Cc2n[nH]nc2S1:

| ion formed | atom | deprotonation enthalpy (kJ/mol) |
| --- | --- | --- |
| FC1Cc2n[n-]nc2S1 | N | 1415 |

O=CC(CC(F)(F)F)=NO:

| ion formed | atom | deprotonation enthalpy (kJ/mol) |
| --- | --- | --- |
| O=CC(CC(F)(F)F)=N[O-] | O | 1385 |